**Calculated effects of one substituent (isolated molecules, 298.15 K, ±0.6 kcal/mol)**

Addition of methanol to the carbonyl group with CO

| substituent | molecule | product | reaction enthalpy (kcal/mol) |
| --- | --- | --- | --- |
| trifluoromethoxy | NCC(C=O)COC(F)(F)F | COC(O)C(CN)COC(F)(F)F | -15.9 |
| 2-thienyl | NCC(C=O)Cc1cccs1 | COC(O)C(CN)Cc1cccs1 | -14.8 |
| mercapto | NCC(C=O)CS | COC(O)C(CN)CS | -14.4 |
| H | CC(C=O)CN | COC(O)C(C)CN | -14.3 |
| tert-butyl | CC(C)(C)CC(C=O)CN | COC(O)C(CN)CC(C)(C)C | -13.2 |
| silyl | NCC(C=O)C[SiH3] | COC(O)C(CN)C[SiH3] | -13.0 |
| carboxymethyl | NCC(C=O)CCC(=O)O | COC(O)C(CN)CCC(=O)O | -12.8 |
| cyclopropyl | NCC(C=O)CC1CC1 | COC(O)C(CN)CC1CC1 | -12.5 |

Bond dissociation enthalpy

| substituent | molecule | product | bond dissociation enthalpy (kcal/mol) |
| --- | --- | --- | --- |
| phenyl | COP(=O)(CC(=O)NCc1ccccc1)OC | COP(=O)(CC([NH])=O)OC + [CH2]c1ccccc1 | 87.9 |
| mercapto | COP(=O)(CC(=O)NCS)OC | COP(=O)(CC([NH])=O)OC + [CH2]S | 91.2 |
| carboxy | COP(=O)(CC(=O)NCC(=O)O)OC | COP(=O)(CC([NH])=O)OC + [CH2]C(=O)O | 94.9 |
| acetamido | COP(=O)(CC(=O)NCNC(C)=O)OC | COP(=O)(CC([NH])=O)OC + [CH2]NC(C)=O | 95.6 |
| H | CNC(=O)CP(=O)(OC)OC | [CH3] + COP(=O)(CC([NH])=O)OC | 97.1 |
| nitro | COP(=O)(CC(=O)NC[N+](=O)[O-])OC | COP(=O)(CC([NH])=O)OC + [CH2][N+](=O)[O-] | 100.7 |
| methylsulfonyl | COP(=O)(CC(=O)NCS(C)(=O)=O)OC | COP(=O)(CC([NH])=O)OC + [CH2]S(C)(=O)=O | 100.9 |
| acetoxy | COP(=O)(CC(=O)NCOC(C)=O)OC | COP(=O)(CC([NH])=O)OC + [CH2]OC(C)=O | 101.1 |

| substituent | molecule | product | bond dissociation enthalpy (kcal/mol) |
| --- | --- | --- | --- |
| tert-butyl | CC(=O)Nc1cc2ccc(C(C)(C)C)cc2o1 | CC(=O)Nc1cc2ccc(C(C)(C)C)[c]c2o1 + [H] | 113.6 |
| carbamoyl | CC(=O)Nc1cc2ccc(C(N)=O)cc2o1 | CC(=O)Nc1cc2ccc(C(N)=O)[c]c2o1 + [H] | 113.6 |
| dimethylamino | CC(=O)Nc1cc2ccc(N(C)C)cc2o1 | CC(=O)Nc1cc2ccc(N(C)C)[c]c2o1 + [H] | 113.8 |
| methylthio | CSc1ccc2cc(NC(C)=O)oc2c1 | CSc1[c]c2oc(NC(C)=O)cc2cc1 + [H] | 114.1 |
| isopropyl | CC(=O)Nc1cc2ccc(C(C)C)cc2o1 | CC(=O)Nc1cc2ccc(C(C)C)[c]c2o1 + [H] | 114.3 |
| acetyl | CC(=O)Nc1cc2ccc(C(C)=O)cc2o1 | CC(=O)Nc1cc2ccc(C(C)=O)[c]c2o1 + [H] | 114.4 |
| cyclopropyl | CC(=O)Nc1cc2ccc(C3CC3)cc2o1 | CC(=O)Nc1cc2ccc(C3CC3)[c]c2o1 + [H] | 114.5 |
| vinyl | C=Cc1ccc2cc(NC(C)=O)oc2c1 | C=Cc1[c]c2oc(NC(C)=O)cc2cc1 + [H] | 114.6 |
| ethyl | CCc1ccc2cc(NC(C)=O)oc2c1 | CCc1[c]c2oc(NC(C)=O)cc2cc1 + [H] | 114.8 |
| methyl | CC(=O)Nc1cc2ccc(C)cc2o1 | CC(=O)Nc1cc2ccc(C)[c]c2o1 + [H] | 114.8 |
| H | CC(=O)Nc1cc2ccccc2o1 | CC(=O)Nc1cc2ccc[c]c2o1 + [H] | 114.8 |
| aminomethyl | CC(=O)Nc1cc2ccc(CN)cc2o1 | CC(=O)Nc1cc2ccc(CN)[c]c2o1 + [H] | 114.8 |
| hydroxymethyl | CC(=O)Nc1cc2ccc(CO)cc2o1 | CC(=O)Nc1cc2ccc(CO)[c]c2o1 + [H] | 114.9 |
| mercapto | CC(=O)Nc1cc2ccc(S)cc2o1 | CC(=O)Nc1cc2ccc(S)[c]c2o1 + [H] | 115.1 |
| methoxy | COc1ccc2cc(NC(C)=O)oc2c1 | COc1[c]c2oc(NC(C)=O)cc2cc1 + [H] | 115.1 |
| acetoxy | CC(=O)Nc1cc2ccc(OC(C)=O)cc2o1 | CC(=O)Nc1cc2ccc(OC(C)=O)[c]c2o1 + [H] | 115.3 |
| acetamido | CC(=O)Nc1ccc2cc(NC(C)=O)oc2c1 | CC(=O)Nc1[c]c2oc(NC(C)=O)cc2cc1 + [H] | 115.4 |
| amino | CC(=O)Nc1cc2ccc(N)cc2o1 | CC(=O)Nc1cc2ccc(N)[c]c2o1 + [H] | 115.6 |
| formyl | CC(=O)Nc1cc2ccc(C=O)cc2o1 | CC(=O)Nc1cc2ccc(C=O)[c]c2o1 + [H] | 115.7 |
| methoxycarbonyl | COC(=O)c1ccc2cc(NC(C)=O)oc2c1 | COC(=O)c1[c]c2oc(NC(C)=O)cc2cc1 + [H] | 115.9 |
| hydroxy | CC(=O)Nc1cc2ccc(O)cc2o1 | CC(=O)Nc1cc2ccc(O)[c]c2o1 + [H] | 116.0 |
| bromo | CC(=O)Nc1cc2ccc(Br)cc2o1 | CC(=O)Nc1cc2ccc(Br)[c]c2o1 + [H] | 116.1 |
| carboxy | CC(=O)Nc1cc2ccc(C(=O)O)cc2o1 | CC(=O)Nc1cc2ccc(C(=O)O)[c]c2o1 + [H] | 116.1 |
| ethynyl | C#Cc1ccc2cc(NC(C)=O)oc2c1 | C#Cc1[c]c2oc(NC(C)=O)cc2cc1 + [H] | 116.2 |
| trifluoromethyl | CC(=O)Nc1cc2ccc(C(F)(F)F)cc2o1 | CC(=O)Nc1cc2ccc(C(F)(F)F)[c]c2o1 + [H] | 116.4 |
| chloro | CC(=O)Nc1cc2ccc(Cl)cc2o1 | CC(=O)Nc1cc2ccc(Cl)[c]c2o1 + [H] | 116.7 |
| cyano | CC(=O)Nc1cc2ccc(C#N)cc2o1 | CC(=O)Nc1cc2ccc(C#N)[c]c2o1 + [H] | 116.7 |
| methylsulfonyl | CC(=O)Nc1cc2ccc(S(C)(=O)=O)cc2o1 | CC(=O)Nc1cc2ccc(S(C)(=O)=O)[c]c2o1 + [H] | 116.8 |
| fluoro | CC(=O)Nc1cc2ccc(F)cc2o1 | CC(=O)Nc1cc2ccc(F)[c]c2o1 + [H] | 117.5 |
| nitro | CC(=O)Nc1cc2ccc([N+](=O)[O-])cc2o1 | CC(=O)Nc1cc2ccc([N+](=O)[O-])[c]c2o1 + [H] | 117.8 |